## Reaction thermochemistry, computed (isolated molecules, 298.15 K, from a machine-learned potential, ±0.8 kcal/mol)

reaction: ΔH (kcal/mol) | Gibbs energy of reaction (kcal/mol)
- C=C(C)SC + BrBr ⇌ CSC(C)(Br)CBr: -27.7 | -15.9
- CS(=O)CCc1ccc(C#N)cc1 + ClCl ⇌ CS(=O)CCc1ccc(C#N)c(Cl)c1 + Cl: -27.4 | -26.7
- CC#CC(C=O)C=COC(F)(F)F + C ⇌ C=COC(F)(F)F + CC#CC(C)C=O: 2.4 | -0.1